**Ladder of single atoms of Ca and F, Ca9F8, computed**

Start (Å):
Ca (0.11, -0.06, -0.09); Ca (0.04, 2.13, 0.06); Ca (-0.01, 4.29, -0.02); Ca (0.10, 6.38, -0.01); Ca (-0.13, 8.64, -0.01); Ca (-0.00, 10.77, -0.00); Ca (0.10, 12.99, -0.03); F (4.42, 0.04, 0.10); F (4.51, 2.20, 0.02); F (4.49, 4.30, -0.02); F (4.48, 6.48, 0.01); F (4.45, 8.60, -0.01); F (4.47, 10.76, -0.00); F (4.56, 13.01, 0.03); Ca (2.27, 2.46, 0.10); F (2.19, 6.80, -0.02); Ca (2.29, 10.96, 0.01)

Relaxed: Ca5F5 and Ca4F3
Energy released: 58.6 eV, ±2%

Heated to 2200 K, 1.5 ps at each temperature: Ca8F8 and Ca

---

**Spider of single atoms of C, H, N and O, C10H9N9O10**

Start (Å):
C (1.41, -0.05, -0.03); O (-0.23, 1.31, -0.08); H (-1.14, 0.52, -0.02); C (-1.12, -0.48, -0.00); N (-0.42, -1.31, -0.02); O (0.92, -1.06, 0.15); H (2.36, 0.95, 0.57); C (3.45, 1.42, 1.03); N (4.27, 1.77, 0.05); O (4.95, 2.09, -0.88); H (0.95, 2.34, 0.55); C (1.33, 3.48, 1.14); N (1.70, 4.24, 0.05); O (2.04, 5.04, -0.93); H (-0.99, 2.39, 0.78); C (-1.36, 3.34, 1.11); N (-1.74, 4.29, 0.17); O (-2.30, 4.94, -0.94); H (-2.50, 0.93, 0.55); C (-3.47, 1.24, 1.10); N (-4.16, 1.72, 0.10); O (-5.06, 1.93, -0.85); H (-2.36, -0.91, 0.59); C (-3.37, -1.50, 1.09); N (-4.25, -1.77, 0.11); O (-4.97, -2.18, -0.87); H (-0.85, -2.32, 0.65); C (-1.44, -3.43, 1.14); N (-1.69, -4.36, 0.10); O (-1.96, -5.09, -0.80); H (0.94, -2.33, 0.61); C (1.49, -3.51, 0.89); N (1.89, -4.32, 0.06); O (2.10, -4.95, -0.92); H (2.41, -0.97, 0.67); C (3.48, -1.49, 1.06); N (4.18, -1.64, -0.05); O (5.02, -2.13, -0.94)

Relaxed: 8 CHNO, CO2 and CHN
Energy released: 832 kcal/mol, ±2%

Relaxed positions (Å):
C 1.33 0.35 0.20
O 0.65 1.03 0.85
H -2.79 0.02 -1.52
C -2.05 -0.59 -1.02
N -1.27 -1.22 -0.45
O 2.02 -0.32 -0.46
H 3.09 3.42 1.01
C 3.46 3.39 -0.01
N 3.94 3.41 -1.06
O 4.43 3.42 -2.17
H -0.94 3.29 3.35
C 0.12 3.38 3.23
N 1.26 3.40 3.01
O 2.46 3.43 2.81
H -1.80 -0.60 1.81
C -2.08 0.29 2.32
N -2.41 1.32 2.73
O -2.74 2.42 3.16
H -3.96 2.93 1.37
C -4.02 2.65 0.35
N -3.99 2.15 -0.70
O -3.96 1.66 -1.81
H -3.79 -3.61 1.83
C -4.11 -2.65 1.45
N -4.35 -1.61 1.01
O -4.60 -0.51 0.56
H -0.08 -4.17 -0.00
C -0.82 -4.31 0.77
N -1.65 -4.69 1.48
O -2.54 -5.03 2.25
H 3.95 -2.78 -2.44
C 3.04 -3.28 -2.16
N 2.09 -3.84 -1.81
O 1.09 -4.44 -1.46
H 4.81 1.61 -2.82
C 4.96 0.56 -2.93
N 5.25 -0.56 -2.88
O 5.51 -1.75 -2.85

---

**Spiral of single atoms of C and H, C14H14**

Start (Å):
C -1.00 -0.09 0.05
H -0.82 -0.92 -0.02
C 0.03 -1.49 0.06
H 1.07 -1.33 0.10
C 1.77 -0.68 0.04
H 1.96 0.31 -0.01
C 1.67 1.36 -0.01
H 0.96 2.12 0.12
C 0.07 2.39 0.01
H -1.07 2.36 -0.07
C -1.91 1.80 -0.08
H -2.53 1.25 -0.05
C -2.81 0.15 -0.03
H -2.87 -0.73 -0.09
C -2.67 -1.68 -0.06
H -1.98 -2.48 -0.03
C -1.11 -3.05 0.07
H -0.16 -3.41 -0.03
C 0.74 -3.30 -0.00
H 1.85 -3.02 0.05
C 2.54 -2.45 -0.07
H 3.32 -1.71 0.15
C 3.63 -0.93 -0.02
H 3.80 0.17 0.09
C 3.68 1.24 0.00
H 3.49 2.06 0.01
C 2.83 3.03 0.06
H 2.15 3.60 0.02

Relaxed: 2 C3H3, 2 C3H2 and 2 CH2
Energy released: 1937 kcal/mol, ±2%

Heated to 2200 K, 1.5 ps at each temperature: 2 C3H3, C2H4 and 2 C3H2